# Bond strengths of CSCN=CCN(C)C, computed (gas phase, 298.15 K, ±2 kJ/mol)

bond	radicals formed	bond dissociation enthalpy (kJ/mol)
C-S	C[S] + [CH2]N=CCN(C)C	258
C-N	[CH2]SC + CN(C)CC=[N]	282
C-N	[CH2]C=NCSC + C[N]C	285
C-S	methyl radical, [CH3] + CN(C)CC=NC[S]	312
C-H	CSCN=C[CH]N(C)C + hydrogen atom, [H]	329
C-N	C[N]CC=NCSC + methyl radical, [CH3]	331
C-H	CS[CH]N=CCN(C)C + hydrogen atom, [H]	339
C-C	[CH]=NCSC + [CH2]N(C)C	346
C-H	[CH2]N(C)CC=NCSC + hydrogen atom, [H]	388
C-H	[CH2]SCN=CCN(C)C + hydrogen atom, [H]	393
C-H	CSCN=[C]CN(C)C + hydrogen atom, [H]	411